## Isomers, computed (gas phase, 298.15 K)

### C10H6ClF3 (±0.6 kcal/mol)

isomer	enthalpy above the lowest of these (kcal/mol)
FC(F)(F)C#CCc1ccc(Cl)cc1	5.3
Cc1ccc(C#CC(F)(F)F)cc1Cl	0.0

### C2H2FNO2 (±0.3 kcal/mol)

isomer	enthalpy above the lowest of these (kcal/mol)
O=[N+]([O-])/C=C/F	97.5
NC(=O)C(=O)F	0.0

### C13H11ClN2S (±0.7 kcal/mol)

isomer	enthalpy above the lowest of these (kcal/mol)
N#C[C@@](N)(Cc1cccs1)c1ccc(Cl)cc1	12.0
S=C(Nc1ccccc1)Nc1ccc(Cl)cc1	0.0

### C6H8N2 (±0.4 kcal/mol)

isomer	enthalpy above the lowest of these (kcal/mol)
c1cc(C2CC2)[nH]n1	11.8
c1cc(C2CC2)n[nH]1	10.9
C=C(C)c1cc[nH]n1	0.0

### C11H9F3O (±0.2 kcal/mol)

isomer	enthalpy above the lowest of these (kcal/mol)
O=CC/C=C\c1cccc(C(F)(F)F)c1	1.7
O=CC/C=C/c1cccc(C(F)(F)F)c1	0.0

### C10H9NO3 (±0.2 kcal/mol)

isomer	enthalpy above the lowest of these (kcal/mol)
O=CC/C=C\c1ccc([N+](=O)[O-])cc1	1.9
O=CC/C=C/c1ccc([N+](=O)[O-])cc1	0.0

### C6H6N2O (±0.4 kcal/mol)

isomer	enthalpy above the lowest of these (kcal/mol)
CC#Cc1cc(N)on1	27.5
CC(=O)NCC#CC#N	0.0

### C6H7NO3 (±0.2 kcal/mol)

isomer	enthalpy above the lowest of these (kcal/mol)
C#CCC(=O)O/N=C\OC	3.3
C#CCC(=O)O/N=C/OC	0.0